Conformers of C[C@H](CCC(=O)O)c1ccccc1 (calculated, isolated molecules, atoms numbered as in the SMILES, hydrogens last, machine-learned potential, ±0.4 kJ/mol)

conformer	shape	relative energy (kJ/mol)
1	C1-C2-C3-C4 178°; C2-C3-C4-C5 -69°; C3-C4-C5-O6 -8°; C4-C5-O7-H22 179°; C1-C2-C8-C9 -119°	0.00
2	C1-C2-C3-C4 176°; C2-C3-C4-C5 -179°; C3-C4-C5-O6 -4°; C4-C5-O7-H22 179°; C1-C2-C8-C9 -117°	1.97
3	C1-C2-C3-C4 174°; C2-C3-C4-C5 -64°; C3-C4-C5-O6 105°; C4-C5-O7-H22 178°; C1-C2-C8-C9 -125°	3.20
4	C1-C2-C3-C4 177°; C2-C3-C4-C5 -176°; C3-C4-C5-O6 108°; C4-C5-O7-H22 178°; C1-C2-C8-C9 -117°	5.04
5	C1-C2-C3-C4 179°; C2-C3-C4-C5 86°; C3-C4-C5-O6 41°; C4-C5-O7-H22 -179°; C1-C2-C8-C9 61°	5.13